## Conformers of CC(C)c1cc(CN)cc(C2CC2)c1, calculated (gas phase, atoms numbered as in the SMILES, hydrogens last, ±0.4 kJ/mol)

conformer,shape,energy above the lowest (kJ/mol)
1,C1-C2-C4-C5 -123°; C5-C6-C7-N8 90°; C6-C7-N8-H25 57°; C9-C10-C11-C12 -145°,0.00
2,C1-C2-C4-C5 -61°; C5-C6-C7-N8 42°; C6-C7-N8-H25 64°; C9-C10-C11-C12 -35°,0.70
3,C1-C2-C4-C5 -116°; C5-C6-C7-N8 43°; C6-C7-N8-H25 -178°; C9-C10-C11-C12 -146°,0.82
4,C1-C2-C4-C5 -118°; C5-C6-C7-N8 87°; C6-C7-N8-H25 58°; C9-C10-C11-C12 128°,4.19
5,C1-C2-C4-C5 -62°; C5-C6-C7-N8 -89°; C6-C7-N8-H25 -58°; C9-C10-C11-C12 -127°,4.35